**Reaction enthalpies from bond strengths, calculated (gas phase, 298.15 K, bond dissociation enthalpies in kcal/mol, ±0.6 kcal/mol)**

CC(=O)OCC(O)Cc1ccccc1 + CCl → CO + CC(=O)OCC(Cl)Cc1ccccc1: ΔH 3.7 kcal/mol
  broken: O-C in CC(=O)OCC(O)Cc1ccccc1 96.5, C-Cl in CCl 83.6
  formed: O-C in CO 91.8, C-Cl in CC(=O)OCC(Cl)Cc1ccccc1 84.6

CCCCCCF + F → FCCCCCF + C: ΔH 8.1 kcal/mol
  broken: C-C in CCCCCCF 89.4, F-H in F 136.3
  formed: C-F in FCCCCCF 112.9, C-H in C 104.7

CCc1cc2ccc(NC(C)=O)cc2o1 + CCl → C + CCc1cc2ccc(NC(=O)CCl)cc2o1: ΔH -3.2 kcal/mol
  broken: H-C in CCc1cc2ccc(NC(C)=O)cc2o1 97.6, C-Cl in CCl 83.6
  formed: H-C in C 104.7, C-Cl in CCc1cc2ccc(NC(=O)CCl)cc2o1 79.7